Electron affinities of radicals (calculated, isolated molecules, 298.15 K, ±0.02 eV)

{"radical": "[NH]CC=C=CC(F)(F)F", "anion": "[NH-]CC=C=CC(F)(F)F", "electron_affinity_ev": 1.386}
{"radical": "[NH]CC=C=CC=O", "anion": "[NH-]CC=C=CC=O", "electron_affinity_ev": 1.551}
{"radical": "[NH]CC=C=CCCl", "anion": "[NH-]CC=C=CCCl", "electron_affinity_ev": 1.223}
{"radical": "[O]C(=O)CC=C=CF", "anion": "O=C([O-])CC=C=CF", "electron_affinity_ev": 3.801}
{"radical": "O=C(O)[CH]C=C=CF", "anion": "O=C(O)[CH-]C=C=CF", "electron_affinity_ev": 2.335}
{"radical": "[O]B(O)C=C=CBr", "anion": "[O-]B(O)C=C=CBr", "electron_affinity_ev": 3.552}
{"radical": "[O]B(O)C=C=CC1CC1", "anion": "[O-]B(O)C=C=CC1CC1", "electron_affinity_ev": 3.240}